**Conformers (computed, isolated molecules, atoms numbered as in the SMILES, hydrogens last, ±0.1 kcal/mol)**

**Cc1ccccc1[C@H](C)[C@@H]1Cc2ccccc2[C@@H]1C(F)(F)F**

conformer: shape | energy above the lowest (kcal/mol)
1: C6-C7-C8-C9 61°; C7-C8-C10-C11 -45°; C17-C18-C19-F20 175° | 0.00
2: C6-C7-C8-C9 -107°; C7-C8-C10-C11 -42°; C17-C18-C19-F20 -64° | 2.22
3: C6-C7-C8-C9 -124°; C7-C8-C10-C11 -41°; C17-C18-C19-F20 -65° | 2.61

**Cc1ccccc1[C@H](C)Cl**

1: C6-C7-C8-C9 58° | 0.00
2: C6-C7-C8-C9 -121° | 0.93

**Cc1ccccc1[C@H](C)n1nncc1NC[C@@H]1CCCCOC1**

1: C6-C7-C8-C9 82°; C7-C8-N10-N11 113°; C13-C14-N15-C16 -5°; C14-N15-C16-C17 180°; N15-C16-C17-C18 -63° | 0.00
2: C6-C7-C8-C9 -100°; C7-C8-N10-N11 119°; C13-C14-N15-C16 -6°; C14-N15-C16-C17 80°; N15-C16-C17-C18 -167° | 0.04
3: C6-C7-C8-C9 -5°; C7-C8-N10-N11 -131°; C13-C14-N15-C16 11°; C14-N15-C16-C17 176°; N15-C16-C17-C18 75°; hydrogen bond N15-H···O22 2.12 Å | 0.69
4: C6-C7-C8-C9 5°; C7-C8-N10-N11 -130°; C13-C14-N15-C16 8°; C14-N15-C16-C17 -176°; N15-C16-C17-C18 -162° | 0.86
5: C6-C7-C8-C9 -101°; C7-C8-N10-N11 121°; C13-C14-N15-C16 -10°; C14-N15-C16-C17 180°; N15-C16-C17-C18 -51° | 1.61

**Cc1ccccc1[C@H](N)Cc1ccnnn1**

1: C6-C7-C8-N9 33°; C7-C8-N9-H25 170°; C7-C8-C10-C11 -175°; C8-C10-C11-C12 -102° | 0.00
2: C6-C7-C8-N9 31°; C7-C8-N9-H25 -79°; C7-C8-C10-C11 52°; C8-C10-C11-C12 -102°; hydrogen bond N9-H···N16 2.28 Å | 0.31
3: C6-C7-C8-N9 25°; C7-C8-N9-H25 71°; C7-C8-C10-C11 70°; C8-C10-C11-C12 -83° | 0.49
4: C6-C7-C8-N9 31°; C7-C8-N9-H25 -55°; C7-C8-C10-C11 -164°; C8-C10-C11-C12 -96° | 0.75
5: C6-C7-C8-N9 -135°; C7-C8-N9-H25 57°; C7-C8-C10-C11 -61°; C8-C10-C11-C12 96° | 1.51

**Cc1ccccc1[C@H](O)N1C[C@H]([N+](=O)[O-])SCC[C@@H]1[Si](C)(C)C**

1: C6-C7-C8-O9 77°; C7-C8-O9-H32 -46°; C7-C8-N10-C11 165°; C11-C12-N13-O14 -59°; C18-C19-Si20-C21 -46° | 0.00
2: C6-C7-C8-O9 -122°; C7-C8-O9-H32 -63°; C7-C8-N10-C11 177°; C11-C12-N13-O14 -59°; C18-C19-Si20-C21 -167° | 0.64
3: C6-C7-C8-O9 -163°; C7-C8-O9-H32 -86°; C7-C8-N10-C11 33°; C11-C12-N13-O14 121°; C18-C19-Si20-C21 -168° | 1.62
4: C6-C7-C8-O9 -154°; C7-C8-O9-H32 -170°; C7-C8-N10-C11 67°; C11-C12-N13-O14 -61°; C18-C19-Si20-C21 -46° | 2.38

**Cc1ccccc1[C@H](O)N1C[C@@H]([N+](=O)[O-])SCC[C@H]1[Si](C)(C)C**

1: C6-C7-C8-O9 25°; C7-C8-O9-H32 49°; C7-C8-N10-C11 62°; C11-C12-N13-O14 -140°; C18-C19-Si20-C21 -150° | 0.00
2: C6-C7-C8-O9 72°; C7-C8-O9-H32 -54°; C7-C8-N10-C11 -46°; C11-C12-N13-O14 -108°; C18-C19-Si20-C21 62° | 1.12
3: C6-C7-C8-O9 32°; C7-C8-O9-H32 -159°; C7-C8-N10-C11 41°; C11-C12-N13-O14 -118°; C18-C19-Si20-C21 -62° | 1.34
4: C6-C7-C8-O9 30°; C7-C8-O9-H32 -83°; C7-C8-N10-C11 36°; C11-C12-N13-O14 -86°; C18-C19-Si20-C21 -162° | 2.20